# Computed geometry and vibrations (gas phase, Å, at the energy minimum)

## Clc1ccc(/C=C\C=N\C2CC2)cc1, C12H12ClN

Vibrational wavenumbers, cm⁻¹: 31, 37, 68, 94, 121, 166, 191, 239, 277, 318, 353, 411, 429, 443, 450, 491, 551, 616, 640, 701, 743, 778, 783, 817, 832, 845, 866, 875, 922, 970, 985, 986, 996, 1014, 1034, 1050, 1071, 1106, 1121, 1124, 1125, 1197, 1198, 1204, 1216, 1230, 1258, 1308, 1332, 1349, 1400, 1425, 1454, 1461, 1506, 1530, 1607, 1638, 1652, 1683, 3053, 3103, 3154, 3155, 3158, 3183, 3187, 3194, 3213, 3214, 3246, 3258
Zero-point energy: 546.9 kJ/mol
Entropy at 298.15 K (vibrations below 60 cm^-1 counted as 60): 477.1 J/(mol K)
Rotational constants (GHz): 1.279, 0.220, 0.195

26
Clc1ccc(/C=C\C=N\C2CC2)cc1
Cl -4.955 -2.654 0.630
C -3.672 -1.804 -0.161
C -3.976 -0.802 -1.073
C -2.940 -0.129 -1.706
C -1.602 -0.428 -1.428
C -0.539 0.316 -2.120
C 0.627 0.740 -1.598
C 1.023 0.642 -0.202
N 2.201 0.989 0.158
C 2.502 0.906 1.542
C 3.439 1.952 2.084
C 3.920 0.547 1.895
C -1.329 -1.459 -0.525
C -2.355 -2.145 0.113
H -5.007 -0.560 -1.284
H -3.172 0.651 -2.419
H -0.738 0.552 -3.158
H 1.338 1.245 -2.238
H 0.282 0.304 0.527
H 1.714 0.548 2.200
H 3.775 2.693 1.377
H 3.259 2.303 3.088
H 4.072 -0.067 2.770
H 4.577 0.352 1.062
H -0.305 -1.749 -0.339
H -2.139 -2.945 0.806

## Cl/C=C/C=C\c1ccncc1, C9H8ClN

Vibrational wavenumbers, cm⁻¹: 38, 61, 130, 162, 173, 251, 286, 387, 397, 442, 492, 552, 670, 689, 741, 767, 816, 828, 863, 877, 890, 960, 984, 1002, 1005, 1010, 1091, 1098, 1110, 1217, 1227, 1243, 1256, 1286, 1320, 1360, 1436, 1447, 1529, 1591, 1621, 1647, 1680, 3154, 3173, 3173, 3175, 3194, 3196, 3205, 3208
Zero-point energy: 383.5 kJ/mol
Entropy at 298.15 K (vibrations below 60 cm^-1 counted as 60): 416.6 J/(mol K)
Rotational constants (GHz): 2.125, 0.400, 0.351

19
Cl/C=C/C=C\c1ccncc1
Cl -2.185 -0.888 3.995
C -1.714 0.454 3.028
C -0.986 0.320 1.915
C -0.583 1.478 1.140
C 0.075 1.464 -0.034
C 0.455 0.282 -0.819
C -0.379 -0.823 -0.990
C 0.061 -1.893 -1.760
N 1.250 -1.940 -2.365
C 2.038 -0.872 -2.213
C 1.689 0.247 -1.471
H -2.061 1.406 3.402
H -0.670 -0.665 1.603
H -0.801 2.444 1.580
H 0.390 2.417 -0.444
H -1.370 -0.842 -0.560
H -0.578 -2.755 -1.902
H 2.996 -0.915 -2.714
H 2.375 1.080 -1.392

## Cl/C=C\C=C\c1ccncc1, C9H8ClN

Vibrational wavenumbers, cm⁻¹: 20, 67, 95, 136, 183, 258, 304, 382, 402, 432, 546, 596, 638, 677, 726, 754, 784, 819, 869, 872, 891, 938, 978, 1002, 1004, 1008, 1090, 1108, 1123, 1209, 1237, 1250, 1266, 1304, 1336, 1362, 1385, 1445, 1530, 1596, 1628, 1648, 1684, 3148, 3168, 3172, 3176, 3189, 3192, 3204, 3233
Zero-point energy: 383.2 kJ/mol
Entropy at 298.15 K (vibrations below 60 cm^-1 counted as 60): 418.1 J/(mol K)
Rotational constants (GHz): 2.919, 0.350, 0.313

19
Cl/C=C\C=C\c1ccncc1
Cl 1.621 4.178 0.525
C 1.418 3.614 -1.091
C 0.948 2.398 -1.396
C 0.545 1.386 -0.449
C 0.081 0.184 -0.836
C -0.348 -0.895 0.052
C -0.327 -0.808 1.448
C -0.756 -1.889 2.200
N -1.200 -3.039 1.679
C -1.221 -3.119 0.348
C -0.811 -2.092 -0.494
H 1.707 4.336 -1.836
H 0.868 2.164 -2.451
H 0.630 1.633 0.601
H 0.009 -0.028 -1.897
H 0.016 0.085 1.951
H -0.744 -1.834 3.281
H -1.582 -4.050 -0.068
H -0.853 -2.224 -1.566

## C[C@@H]1C(=O)N[C@@H]1CC(=O)O, C6H9NO3

Vibrational wavenumbers, cm⁻¹: 45, 69, 88, 123, 195, 218, 252, 342, 372, 473, 512, 526, 554, 634, 668, 698, 748, 832, 860, 891, 937, 1008, 1056, 1075, 1142, 1154, 1176, 1202, 1207, 1237, 1284, 1316, 1358, 1386, 1402, 1419, 1441, 1455, 1504, 1510, 1811, 1852, 3043, 3060, 3066, 3090, 3109, 3121, 3129, 3624, 3767
Zero-point energy: 401.0 kJ/mol
Entropy at 298.15 K (vibrations below 60 cm^-1 counted as 60): 415.5 J/(mol K)
Rotational constants (GHz): 2.726, 0.777, 0.653

19
C[C@@H]1C(=O)N[C@@H]1CC(=O)O
C 0.831 0.271 -2.112
C 1.324 0.517 -0.702
C 2.017 -0.673 -0.013
O 2.995 -1.338 -0.232
N 1.071 -0.699 0.976
C 0.323 0.460 0.492
C -1.132 0.182 0.191
C -1.891 -0.155 1.444
O -1.404 -0.301 2.536
O -3.208 -0.294 1.209
H 0.205 1.092 -2.463
H 0.261 -0.654 -2.185
H 1.683 0.184 -2.783
H 1.950 1.407 -0.658
H 1.033 -1.174 1.863
H 0.408 1.319 1.157
H -1.240 -0.661 -0.492
H -1.611 1.040 -0.283
H -3.616 -0.524 2.054

## C[C@@H]1C(=O)N[C@H]1CC(=O)O, C6H9NO3

Vibrational wavenumbers, cm⁻¹: 46, 66, 94, 121, 190, 220, 290, 299, 341, 465, 511, 514, 570, 640, 672, 704, 732, 833, 877, 895, 936, 1026, 1071, 1084, 1128, 1143, 1168, 1190, 1212, 1249, 1272, 1313, 1347, 1388, 1402, 1418, 1441, 1456, 1503, 1505, 1811, 1853, 3041, 3052, 3064, 3080, 3102, 3118, 3128, 3623, 3770
Zero-point energy: 400.6 kJ/mol
Entropy at 298.15 K (vibrations below 60 cm^-1 counted as 60): 416.2 J/(mol K)
Rotational constants (GHz): 2.870, 0.718, 0.637

19
C[C@@H]1C(=O)N[C@H]1CC(=O)O
C -1.084 -1.735 -1.649
C -0.113 -1.298 -0.574
C -0.471 -1.760 0.850
O -0.681 -2.819 1.379
N -0.504 -0.466 1.301
C -0.260 0.140 -0.008
C 0.961 1.028 -0.063
C 0.805 2.236 0.817
O -0.137 2.455 1.536
O 1.860 3.066 0.725
H -1.039 -2.815 -1.775
H -0.853 -1.267 -2.605
H -2.106 -1.472 -1.375
H 0.917 -1.543 -0.835
H -0.854 -0.057 2.151
H -1.135 0.662 -0.399
H 1.845 0.483 0.274
H 1.162 1.364 -1.082
H 1.687 3.798 1.331

## FCOC(=S)CC1CCC1, C7H11FOS

Vibrational wavenumbers, cm⁻¹: 31, 54, 66, 103, 140, 168, 278, 327, 357, 398, 470, 581, 631, 661, 756, 773, 803, 886, 915, 938, 968, 982, 1036, 1068, 1076, 1121, 1126, 1170, 1198, 1206, 1231, 1259, 1263, 1264, 1277, 1286, 1308, 1319, 1351, 1386, 1465, 1480, 1484, 1492, 1516, 1518, 3048, 3054, 3058, 3071, 3072, 3097, 3116, 3122, 3126, 3136, 3175
Zero-point energy: 456.1 kJ/mol
Entropy at 298.15 K (vibrations below 60 cm^-1 counted as 60): 429.1 J/(mol K)
Rotational constants (GHz): 1.840, 0.637, 0.586

21
FCOC(=S)CC1CCC1
F -0.151 -3.268 -1.452
C 0.107 -3.443 -0.124
O 0.398 -2.205 0.460
C -0.629 -1.392 0.806
S -2.206 -1.751 0.672
C -0.081 -0.082 1.278
C 0.431 0.733 0.096
C 0.791 2.215 0.336
C 0.204 2.529 -1.058
C -0.582 1.202 -0.972
H -0.766 -3.893 0.341
H 1.009 -4.037 -0.023
H -0.875 0.463 1.785
H 0.733 -0.270 1.980
H 1.263 0.214 -0.380
H 1.832 2.464 0.529
H 0.168 2.637 1.126
H -0.363 3.448 -1.175
H 0.973 2.483 -1.828
H -1.566 1.351 -0.524
H -0.690 0.601 -1.871